**Computed conformers (gas phase, atoms numbered as in the SMILES, hydrogens last, ±0.4 kJ/mol)**

**O=C[C@H](/C=C\c1ccccc1)[C@H]1CO1**

conformer: shape | ΔE (kJ/mol)
- 1: O1-C2-C3-C4 120°; C2-C3-C4-C5 126°; C4-C5-C6-C7 -137°; C2-C3-C12-C13 110° | 0.00
- 2: O1-C2-C3-C4 -114°; C2-C3-C4-C5 104°; C4-C5-C6-C7 144°; C2-C3-C12-C13 -23° | 0.50
- 3: O1-C2-C3-C4 -151°; C2-C3-C4-C5 131°; C4-C5-C6-C7 42°; C2-C3-C12-C13 -37° | 4.96
- 4: O1-C2-C3-C4 151°; C2-C3-C4-C5 -34°; C4-C5-C6-C7 -37°; C2-C3-C12-C13 115° | 7.06

**O=C[C@H](/C=C\c1ccccc1)[C@@H]1CO1**

- 1: O1-C2-C3-C4 118°; C2-C3-C4-C5 122°; C4-C5-C6-C7 -137°; C2-C3-C12-C13 -92° | 0.00
- 2: O1-C2-C3-C4 -114°; C2-C3-C4-C5 104°; C4-C5-C6-C7 -40°; C2-C3-C12-C13 144° | 0.27
- 3: O1-C2-C3-C4 32°; C2-C3-C4-C5 132°; C4-C5-C6-C7 44°; C2-C3-C12-C13 41° | 4.79
- 4: O1-C2-C3-C4 -21°; C2-C3-C4-C5 103°; C4-C5-C6-C7 135°; C2-C3-C12-C13 152° | 5.07

**O=C[C@H](/C=C/c1ccccc1)CC(=O)O**

- 1: O1-C2-C3-C4 108°; C2-C3-C4-C5 110°; C4-C5-C6-C7 15°; C2-C3-C12-C13 -65°; C3-C12-C13-O14 -15° | 0.00
- 2: O1-C2-C3-C4 111°; C2-C3-C4-C5 104°; C4-C5-C6-C7 -13°; C2-C3-C12-C13 -65°; C3-C12-C13-O14 -16° | 0.46
- 3: O1-C2-C3-C4 150°; C2-C3-C4-C5 112°; C4-C5-C6-C7 -171°; C2-C3-C12-C13 63°; C3-C12-C13-O14 1° | 3.05
- 4: O1-C2-C3-C4 123°; C2-C3-C4-C5 -29°; C4-C5-C6-C7 -12°; C2-C3-C12-C13 -170°; C3-C12-C13-O14 13° | 3.74
- 5: O1-C2-C3-C4 123°; C2-C3-C4-C5 -121°; C4-C5-C6-C7 -18°; C2-C3-C12-C13 -65°; C3-C12-C13-O14 -23° | 4.38

**O=C[C@H](/C=C\c1ccccc1)CC(=O)O**

- 1: O1-C2-C3-C4 111°; C2-C3-C4-C5 121°; C4-C5-C6-C7 -138°; C2-C3-C12-C13 -66°; C3-C12-C13-O14 -15° | 0.00
- 2: O1-C2-C3-C4 149°; C2-C3-C4-C5 122°; C4-C5-C6-C7 -136°; C2-C3-C12-C13 63°; C3-C12-C13-O14 4° | 3.10
- 3: O1-C2-C3-C4 147°; C2-C3-C4-C5 -30°; C4-C5-C6-C7 139°; C2-C3-C12-C13 -160°; C3-C12-C13-O14 14° | 6.60
- 4: O1-C2-C3-C4 141°; C2-C3-C4-C5 -27°; C4-C5-C6-C7 -49°; C2-C3-C12-C13 -68°; C3-C12-C13-O14 -30° | 7.28